# Conformers (computed, gas phase, atoms numbered as in the SMILES, hydrogens last, from a machine-learned potential, ±0.1 kcal/mol)

## CN(CCO)c1ccc(C[C@@H](NO)c2ccccc2)c2cn[nH]c12

| conformer | shape | ΔE (kcal/mol) |
| --- | --- | --- |
| 1 | C1-N2-C3-C4 88°; N2-C3-C4-O5 73°; C3-C4-O5-H32 -165°; C1-N2-C6-C7 11°; C8-C9-C10-C11 104°; hydrogen bond N23-H···O5 1.96 Å | 0.00 |
| 2 | C1-N2-C3-C4 88°; N2-C3-C4-O5 74°; C3-C4-O5-H32 -166°; C1-N2-C6-C7 11°; C8-C9-C10-C11 92°; hydrogen bond N23-H···O5 1.95 Å | 1.41 |
| 3 | C1-N2-C3-C4 162°; N2-C3-C4-O5 -58°; C3-C4-O5-H32 44°; C1-N2-C6-C7 107°; C8-C9-C10-C11 100° | 1.76 |
| 4 | C1-N2-C3-C4 90°; N2-C3-C4-O5 55°; C3-C4-O5-H32 -59°; C1-N2-C6-C7 9°; C8-C9-C10-C11 -104°; hydrogen bond N23-H···O5 2.07 Å | 1.91 |
| 5 | C1-N2-C3-C4 88°; N2-C3-C4-O5 73°; C3-C4-O5-H32 -168°; C1-N2-C6-C7 10°; C8-C9-C10-C11 -30°; hydrogen bond N23-H···O5 1.95 Å | 3.91 |

## CN(CCO)c1ccc(O)c(/C=C\c2cccc(Cl)c2)c1

| conformer | shape | ΔE (kcal/mol) |
| --- | --- | --- |
| 1 | C1-N2-C3-C4 85°; N2-C3-C4-O5 56°; C3-C4-O5-H29 -47°; C1-N2-C6-C7 -170°; C8-C9-O10-H32 -2° | 0.00 |
| 2 | C1-N2-C3-C4 87°; N2-C3-C4-O5 57°; C3-C4-O5-H29 -48°; C1-N2-C6-C7 4°; C8-C9-O10-H32 180° | 0.04 |
| 3 | C1-N2-C3-C4 85°; N2-C3-C4-O5 -63°; C3-C4-O5-H29 154°; C1-N2-C6-C7 177°; C8-C9-O10-H32 169° | 0.12 |
| 4 | C1-N2-C3-C4 89°; N2-C3-C4-O5 57°; C3-C4-O5-H29 -49°; C1-N2-C6-C7 -174°; C8-C9-O10-H32 3° | 0.60 |
| 5 | C1-N2-C3-C4 -114°; N2-C3-C4-O5 55°; C3-C4-O5-H29 -57°; C1-N2-C6-C7 -174°; C8-C9-O10-H32 -179° | 1.05 |

## CN(CCO)c1ccncc1/C=N/[C@@H]1C[C@@](F)(P(C)C)[C@@H]1Br

| conformer | shape | ΔE (kcal/mol) |
| --- | --- | --- |
| 1 | C1-N2-C3-C4 74°; N2-C3-C4-O5 48°; C3-C4-O5-H30 -44°; C1-N2-C6-C7 10°; C10-C11-C12-N13 26° | 0.00 |
| 2 | C1-N2-C3-C4 116°; N2-C3-C4-O5 -63°; C3-C4-O5-H30 66°; C1-N2-C6-C7 145°; C10-C11-C12-N13 157° | 0.17 |
| 3 | C1-N2-C3-C4 156°; N2-C3-C4-O5 -59°; C3-C4-O5-H30 46°; C1-N2-C6-C7 114°; C10-C11-C12-N13 -26° | 1.77 |
| 4 | C1-N2-C3-C4 73°; N2-C3-C4-O5 53°; C3-C4-O5-H30 -47°; C1-N2-C6-C7 12°; C10-C11-C12-N13 27° | 3.08 |
| 5 | C1-N2-C3-C4 69°; N2-C3-C4-O5 177°; C3-C4-O5-H30 66°; C1-N2-C6-C7 -15°; C10-C11-C12-N13 -31° | 3.93 |

## CN(CCO)c1ccncc1/C=N/[C@@H]1C[C@@](F)(P(C)C)[C@H]1Br

| conformer | shape | ΔE (kcal/mol) |
| --- | --- | --- |
| 1 | C1-N2-C3-C4 60°; N2-C3-C4-O5 55°; C3-C4-O5-H30 -55°; C1-N2-C6-C7 140°; C10-C11-C12-N13 151°; hydrogen bond O5-H···N13 1.97 Å | 0.00 |
| 2 | C1-N2-C3-C4 69°; N2-C3-C4-O5 55°; C3-C4-O5-H30 -38°; C1-N2-C6-C7 114°; C10-C11-C12-N13 -27° | 2.14 |
| 3 | C1-N2-C3-C4 63°; N2-C3-C4-O5 174°; C3-C4-O5-H30 177°; C1-N2-C6-C7 121°; C10-C11-C12-N13 -29° | 4.26 |
| 4 | C1-N2-C3-C4 89°; N2-C3-C4-O5 -57°; C3-C4-O5-H30 83°; C1-N2-C6-C7 -160°; C10-C11-C12-N13 33° | 6.27 |

## CN(CCO)c1ccncc1/C=N\[C@@H]1C[C@@](F)(P(C)C)[C@@H]1Br

| conformer | shape | ΔE (kcal/mol) |
| --- | --- | --- |
| 1 | C1-N2-C3-C4 46°; N2-C3-C4-O5 51°; C3-C4-O5-H30 59°; C1-N2-C6-C7 140°; C10-C11-C12-N13 121° | 0.00 |
| 2 | C1-N2-C3-C4 -86°; N2-C3-C4-O5 68°; C3-C4-O5-H30 79°; C1-N2-C6-C7 -10°; C10-C11-C12-N13 -60° | 4.43 |
| 3 | C1-N2-C3-C4 91°; N2-C3-C4-O5 -60°; C3-C4-O5-H30 -73°; C1-N2-C6-C7 -8°; C10-C11-C12-N13 -57° | 6.80 |

## CN(CCO)c1cn[nH]c1

| conformer | shape | ΔE (kcal/mol) |
| --- | --- | --- |
| 1 | C1-N2-C3-C4 81°; N2-C3-C4-O5 56°; C3-C4-O5-H18 -43°; C1-N2-C6-C7 -179° | 0.00 |
| 2 | C1-N2-C3-C4 150°; N2-C3-C4-O5 -57°; C3-C4-O5-H18 46°; C1-N2-C6-C7 -50° | 0.58 |
| 3 | C1-N2-C3-C4 134°; N2-C3-C4-O5 -57°; C3-C4-O5-H18 50°; C1-N2-C6-C7 159° | 0.82 |
| 4 | C1-N2-C3-C4 76°; N2-C3-C4-O5 -68°; C3-C4-O5-H18 174°; C1-N2-C6-C7 -173° | 1.93 |
| 5 | C1-N2-C3-C4 70°; N2-C3-C4-O5 179°; C3-C4-O5-H18 -69°; C1-N2-C6-C7 -172° | 2.83 |